Computed geometry (gas phase, Å, at the energy minimum)

37
C13H17FN4O2
H -3.37 3.08 -1.53
C -2.57 2.46 -1.14
O 0.84 0.13 1.65
H 0.59 1.86 -0.76
C -2.49 2.39 0.37
H 2.40 -2.69 -1.84
H -1.71 -0.03 -0.18
C 0.90 -2.64 0.46
H 2.25 -1.06 0.08
H 0.26 3.40 -0.00
O -2.03 5.17 -1.52
H 3.12 -3.42 1.79
H 2.65 -1.82 2.38
C -1.12 4.41 -1.78
N 0.72 -3.96 0.33
H 4.12 -2.01 1.42
C -1.40 -2.49 0.93
H 3.08 -3.89 -0.74
H -0.91 2.44 -2.52
C -0.08 -0.35 1.01
C -1.18 2.92 -1.58
C -0.21 2.52 -0.43
H -0.16 4.79 -2.15
N -1.53 -3.81 0.79
C 2.97 -2.82 -0.92
N -1.10 0.38 0.50
F -2.78 1.16 -1.64
C 2.30 -2.14 0.26
H -0.73 2.05 1.64
N -0.46 -4.52 0.50
H 3.97 -2.39 -1.07
H -2.31 -1.96 1.18
H -2.55 3.41 0.75
H -3.29 1.80 0.81
C -1.09 1.83 0.63
C -0.19 -1.83 0.78
C 3.10 -2.36 1.55

Structure: CC(C)c1nnncc1C(=O)N[C@@H]1C[C@H](F)[C@@H](C=O)C1